Calculated positions (Å), molecules relaxed and distorted. Atoms in the order of the SMILES, hydrogens last

## C=C/C=C(\CC=C)C(=O)B(O)O

1396 meV higher:
{"atoms": ["C", "C", "C", "C", "C", "C", "C", "C", "O", "B", "O", "O", "H", "H", "H", "H", "H", "H", "H", "H", "H", "H", "H"],
 "positions": [[-2.788, 1.276, 1.295], [-2.001, 0.265, 0.857], [-0.563, 0.532, 0.727], [0.287, -0.441, 0.426], [-0.072, -1.814, 0.103], [-0.574, -2.177, -1.28], [-0.874, -1.206, -2.185], [1.795, 0.037, 0.125], [2.516, -0.938, -0.179], [2.364, 1.503, 0.33], [1.633, 2.601, 0.667], [3.719, 1.448, -0.021], [-2.423, 2.304, 1.451], [-3.904, 1.106, 1.494], [-2.435, -0.671, 0.728], [-0.199, 1.502, 0.859], [0.876, -2.429, 0.237], [-0.774, -2.225, 0.859], [-0.7, -3.194, -1.536], [-1.302, -1.598, -3.221], [-0.743, -0.152, -2.006], [2.193, 3.382, 0.783], [3.972, 0.672, -0.383]]}

Relaxed:
{"atoms": ["C", "C", "C", "C", "C", "C", "C", "C", "O", "B", "O", "O", "H", "H", "H", "H", "H", "H", "H", "H", "H", "H", "H"],
 "positions": [[-2.831, 1.289, 1.278], [-1.996, 0.312, 0.894], [-0.58, 0.547, 0.703], [0.318, -0.395, 0.335], [-0.037, -1.835, 0.1], [-0.585, -2.135, -1.269], [-0.89, -1.239, -2.205], [1.724, -0.01, 0.117], [2.545, -0.861, -0.236], [2.37, 1.465, 0.285], [1.685, 2.565, 0.69], [3.686, 1.542, -0.006], [-2.465, 2.29, 1.466], [-3.888, 1.109, 1.411], [-2.385, -0.679, 0.7], [-0.237, 1.561, 0.862], [0.862, -2.435, 0.246], [-0.758, -2.169, 0.85], [-0.738, -3.187, -1.48], [-1.281, -1.552, -3.162], [-0.757, -0.178, -2.043], [2.258, 3.336, 0.728], [3.983, 0.659, -0.265]]}

## N#Cc1ccc(CC(=O)[C@@H](O)C=O)cc1

1755 meV higher:
{"atoms": ["N", "C", "C", "C", "C", "C", "C", "C", "O", "C", "O", "C", "O", "C", "C", "H", "H", "H", "H", "H", "H", "H", "H", "H"],
 "positions": [[1.379, -0.735, 4.896], [1.243, -0.457, 3.822], [1.129, -0.274, 2.418], [1.567, -1.072, 1.411], [1.427, -0.785, 0.068], [0.849, 0.471, -0.256], [0.627, 0.762, -1.776], [-0.799, 0.962, -1.998], [-1.339, 2.026, -2.1], [-1.6, -0.429, -1.973], [-0.859, -1.599, -2.153], [-2.331, -0.342, -0.559], [-2.299, -1.417, 0.079], [0.573, 1.316, 0.7], [0.615, 1.088, 2.036], [1.953, -2.047, 1.712], [1.662, -1.474, -0.694], [1.04, -0.026, -2.381], [1.152, 1.696, -1.943], [-2.403, -0.279, -2.744], [-1.047, -2.035, -1.377], [-2.942, 0.449, -0.362], [0.09, 2.34, 0.362], [0.395, 1.807, 2.81]]}

Relaxed:
{"atoms": ["N", "C", "C", "C", "C", "C", "C", "C", "O", "C", "O", "C", "O", "C", "C", "H", "H", "H", "H", "H", "H", "H", "H", "H"],
 "positions": [[1.419, -0.742, 4.923], [1.299, -0.489, 3.8], [1.153, -0.172, 2.409], [1.535, -1.1, 1.44], [1.393, -0.787, 0.095], [0.88, 0.447, -0.296], [0.679, 0.788, -1.754], [-0.806, 0.914, -1.997], [-1.374, 1.973, -2.127], [-1.638, -0.37, -1.954], [-0.886, -1.527, -2.137], [-2.362, -0.412, -0.619], [-2.287, -1.387, 0.085], [0.501, 1.37, 0.682], [0.635, 1.068, 2.029], [1.935, -2.056, 1.743], [1.678, -1.508, -0.658], [1.093, 0.003, -2.382], [1.131, 1.747, -1.999], [-2.404, -0.255, -2.729], [-1.081, -2.092, -1.375], [-2.941, 0.48, -0.344], [0.097, 2.328, 0.383], [0.345, 1.781, 2.786]]}

## OB(O)/C=C(\Cl)C1CC1

5380 meV higher:
{"atoms": ["O", "B", "O", "C", "C", "Cl", "C", "C", "C", "H", "H", "H", "H", "H", "H", "H", "H"],
 "positions": [[2.777, -1.315, 1.282], [1.675, -0.577, 1.875], [2.341, 0.465, 2.586], [0.467, 0.001, 1.02], [0.07, -0.501, -0.17], [0.528, -2.176, -0.958], [-1.314, -0.237, -0.851], [-1.186, 0.572, -1.933], [-1.709, 1.145, -0.564], [2.466, -1.997, 0.534], [2.767, 0.201, 3.28], [-0.181, 0.848, 1.176], [-2.064, -0.971, -0.863], [-2.095, 0.543, -2.838], [-0.157, 1.017, -2.248], [-1.211, 1.744, -0.103], [-2.887, 1.456, -0.807]]}

Relaxed:
{"atoms": ["O", "B", "O", "C", "C", "Cl", "C", "C", "C", "H", "H", "H", "H", "H", "H", "H", "H"],
 "positions": [[2.665, -1.444, 1.307], [1.822, -0.428, 1.63], [2.145, 0.371, 2.687], [0.49, -0.071, 0.897], [-0.099, -0.649, -0.153], [0.603, -2.063, -0.929], [-1.344, -0.235, -0.83], [-1.252, 0.697, -2.012], [-1.849, 1.171, -0.718], [2.356, -1.954, 0.553], [2.968, 0.096, 3.094], [-0.059, 0.775, 1.298], [-2.084, -1.02, -0.911], [-1.907, 0.513, -2.849], [-0.267, 1.062, -2.263], [-1.272, 1.87, -0.134], [-2.918, 1.308, -0.668]]}